# Car of single atoms of N, N26, calculated

Start (Å):
N -4.56 0.02 -0.07
N -3.16 0.10 -0.14
N -1.87 0.05 0.09
N -0.41 0.00 -0.05
N 0.70 -0.11 0.01
N 2.05 -0.06 -0.06
N 3.23 -0.02 -0.09
N 4.47 0.21 -0.15
N 4.47 1.59 -0.04
N 3.41 1.72 -0.10
N 2.13 1.84 0.01
N 1.59 3.14 0.04
N 0.53 3.65 0.11
N -0.91 3.52 -0.07
N -1.74 3.32 0.02
N -2.40 2.15 0.08
N -3.55 1.73 0.04
N -4.52 1.29 0.07
N -1.37 -1.40 0.03
N -3.93 -1.35 -0.02
N -3.33 -2.37 -0.02
N -2.02 -2.48 -0.03
N 3.94 -1.42 0.11
N 1.50 -1.25 0.05
N 2.05 -2.46 -0.02
N 3.29 -2.43 -0.02

Relaxed: 2 N6 and 7 N2 (nitrogen)
Energy released: 1784 kcal/mol, ±2%

Heated to 2200 K, 1.5 ps at each temperature: 2 N3 and 10 N2

# Pair of linked rings of single atoms of H and O, H12O12

Start (Å):
O (1.86, 0.04, -0.06); H (1.52, 0.81, 0.07); O (0.88, 1.44, 0.02); H (0.01, 1.63, -0.11); O (-0.91, 1.62, 0.01); H (-1.48, 0.86, 0.07); O (-1.66, 0.02, 0.02); H (-1.54, -0.82, -0.03); O (-0.96, -1.50, -0.02); H (0.04, -1.63, -0.03); O (0.89, -1.44, 0.02); H (1.63, -0.80, 0.06); O (3.68, 0.00, -0.05); H (3.11, -0.03, 0.80); O (2.56, 0.00, 1.43); H (1.68, 0.07, 1.58); O (0.91, 0.01, 1.51); H (0.26, -0.07, 0.94); O (0.14, 0.06, 0.07); H (0.40, -0.03, -0.90); O (0.79, 0.01, -1.55); H (1.73, 0.01, -1.61); O (2.59, 0.01, -1.37); H (3.12, 0.03, -0.93)

Relaxed: H2O3, H2O2, HO2, 2 H2O and 3 HO
Energy released: 1929 kcal/mol, ±2%

Relaxed positions (Å):
O (2.31, -0.37, -1.30); H (0.90, 0.55, 0.38); O (0.41, 1.40, 0.34); H (-1.36, 1.49, -2.20); O (-1.98, 2.06, -1.67); H (-1.94, 1.16, -0.16); O (-1.71, 0.48, 0.52); H (-1.18, -1.04, -0.32); O (-0.67, -1.76, -0.75); H (0.64, -1.75, 0.69); O (1.25, -1.15, 1.14); H (3.10, -0.31, -0.69); O (4.27, -0.23, 0.41); H (4.00, -0.29, 1.34); O (3.41, -0.48, 3.12); H (2.46, -0.72, 3.08); O (0.67, -1.08, 2.47); H (0.09, -0.31, 2.38); O (-0.66, 1.15, 1.24); H (-0.42, -0.57, -2.65); O (-0.30, 0.34, -2.94); H (0.64, 0.52, -2.80); O (2.40, 0.70, -2.08); H (4.92, 0.48, 0.37)

# Snake of single atoms of C, H and S, C7H2S3

Start (Å):
C -0.04 -0.02 -0.02
C 0.85 1.20 -0.03
C 1.96 2.01 0.02
S 3.23 0.99 -0.03
C 3.89 -0.13 -0.05
H 4.81 -1.45 -0.07
C 6.08 -1.98 -0.08
C 7.08 -0.89 0.03
H 7.90 0.46 -0.01
C 8.78 1.57 -0.01
S 10.14 1.95 -0.04
S 11.05 0.63 -0.02

Relaxed: C2H2, C3, CS2 and CS
Energy released: 1616 kJ/mol, ±2%

# Wheel of single atoms of Be and O, Be22O5

Start (Å):
Be (5.14, 0.02, 0.03); Be (4.75, 1.77, -0.02); Be (3.83, 3.23, -0.01); Be (2.60, 4.39, -0.00); Be (0.94, 4.91, 0.08); Be (-0.89, 4.94, 0.06); Be (-2.64, 4.46, -0.05); Be (-3.77, 3.18, 0.01); Be (-4.65, 1.66, 0.06); Be (-5.20, 0.05, -0.07); Be (-4.74, -1.73, 0.03); Be (-3.86, -3.10, 0.03); Be (-2.64, -4.43, -0.01); Be (-0.84, -4.82, -0.07); Be (0.87, -4.92, -0.06); Be (2.54, -4.44, 0.00); Be (3.88, -3.17, 0.00); Be (4.65, -1.67, -0.19); O (-3.45, -0.04, 0.01); O (-1.73, -0.05, 0.09); O (0.13, -0.04, 0.12); O (1.61, -0.06, 0.01); O (3.38, -0.06, -0.01); Be (0.05, -3.44, 0.06); Be (-0.03, -1.74, -0.06); Be (-0.01, 1.74, 0.05); Be (-0.02, 3.46, 0.05)

Relaxed: Be22O5
Energy released: 3193 kJ/mol, ±2%